Calculated enthalpies of isomers (gas phase, 298.15 K)

C13H19FN4O3S (±0.014 eV):

isomer: enthalpy above the lowest of these (eV)
CC(C)N1CC[C@@H](C(=O)c2ncncc2S(N)(=O)=O)C[C@H]1F: 0.225
CC(C)N1CC[C@@H](C(=O)c2ncncc2S(N)(=O)=O)C[C@@H]1F: 0.000

C11H14N2O2 (±0.03 eV):

N=C(C[C@@H]1CO1)OCc1ccc(N)cc1: 2.255
CC(=O)CCC(=N)OCc1ccncc1: 1.261
CC(=O)CCOC(=N)Cc1ccncc1: 1.213
CC(=O)COC(=N)Cc1ccc(N)cc1: 0.979
CC(=O)NCC(=N)OCc1ccccc1: 0.711
CC(=O)CN(C=O)Cc1ccc(N)cc1: 0.638
O=CCNC(=O)NCCc1ccccc1: 0.478
N=C(CCc1ccccc1)OCC(N)=O: 0.452
CC(=O)CNC(=O)NCc1ccccc1: 0.196
CC(=O)NCN(C=O)Cc1ccccc1: 0.163
Cc1ccc(CN(C=O)CC(N)=O)cc1: 0.008
NC(=O)CN(C=O)CCc1ccccc1: 0.000